Proton affinities, computed (gas phase, 298.15 K, from a machine-learned potential, ±1.9 kJ/mol)

CC(=O)ONCCCl:

ion formed: atom; proton affinity (kJ/mol)
- CC(=O)O[NH2+]CCCl: N; 887.3
- CC(=O)[OH+]NCCCl: O; 763.0

CC(=O)ONCCO:

- CC(=O)O[NH2+]CCO: N; 901.2
- CC(=[OH+])ONCCO: O; 873.0
- CC(=O)[OH+]NCCO: O; 795.8